Electron affinities of radicals, computed (isolated molecules, 298.15 K, ±0.5 kcal/mol)

radical: anion, electron affinity (kcal/mol)
[O]N=Cc1ccncc1: [O-]N=Cc1ccncc1, 51.5